## Bonds broken and formed (computed, gas phase, 298.15 K, bond dissociation enthalpies in kJ/mol, from a machine-learned potential, ±2 kJ/mol)

O=C(CO)Oc1ccccc1 + C -> COC(=O)CO + c1ccccc1
Broken: O-C in O=C(CO)Oc1ccccc1 432.3, C-H in C 438.0
Formed: O-C in COC(=O)CO 380.2, C-H in c1ccccc1 471.0
ΔH = 870.3 - 851.2 = 19.1 kJ/mol